# Acidities, calculated (isolated molecules, 298.15 K, ±0.5 kcal/mol)

## CC(=O)Oc1ccco1

ion formed: atom | deprotonation enthalpy (kcal/mol)
[CH2-]C(=O)Oc1ccco1: C | 359.6

## CC(=O)c1ccc(CC#N)o1

CC(=O)c1ccc([CH-]C#N)o1: C | 335.5
[CH2-]C(=O)c1ccc(CC#N)o1: C | 357.5

## CC(=O)c1ccc(CF)o1

[CH2-]C(=O)c1ccc(CF)o1: C | 359.0

## CC(=O)c1ccc(Cl)o1

[CH2-]C(=O)c1ccc(Cl)o1: C | 358.6